**Calculated proton affinities of Oc1nnns1 (gas phase, 298.15 K, ±0.018 eV)**

ion formed: atom; proton affinity (eV)
- Oc1n[nH+]ns1: N; 8.513
- Oc1[nH+]nns1: N; 8.458
- Oc1nn[nH+]s1: N; 8.275
- [OH2+]c1nnns1: O; 6.242